Vibrations, calculated (gas phase, harmonic)

C[S@](=O)c1ccc(B(O)O)cc1, C7H9BO3S

Harmonic vibrations (cm^-1): 26, 56, 63, 119, 164, 202, 232, 253, 306, 344, 395, 399, 424, 474, 496, 504, 582, 586, 638, 663, 691, 746, 764, 844, 864, 951, 972, 986, 994, 1000, 1028, 1038, 1092, 1111, 1129, 1138, 1206, 1302, 1328, 1334, 1388, 1401, 1439, 1452, 1470, 1533, 1606, 1644, 3044, 3151, 3155, 3158, 3170, 3198, 3200, 3859, 3896
Zero-point energy: 4.290 eV
Entropy at 298.15 K (vibrations below 60 cm^-1 counted as 60): 455.7 J/(mol K)
Rotational constants (GHz): 2.397, 0.369, 0.336

C=C[C@H](OC(C)=O)c1ccccc1, C11H12O2

Harmonic vibrations (cm^-1): 26, 48, 55, 81, 88, 138, 170, 233, 251, 319, 344, 409, 415, 518, 567, 591, 612, 627, 652, 696, 710, 779, 860, 863, 921, 938, 946, 964, 989, 1007, 1016, 1020, 1029, 1046, 1051, 1072, 1101, 1136, 1173, 1198, 1228, 1277, 1289, 1321, 1343, 1361, 1385, 1412, 1452, 1480, 1488, 1491, 1532, 1636, 1653, 1695, 1801, 3065, 3071, 3140, 3159, 3171, 3178, 3181, 3183, 3190, 3199, 3208, 3256
Zero-point energy: 5.549 eV
Entropy at 298.15 K (vibrations below 60 cm^-1 counted as 60): 470.3 J/(mol K)
Rotational constants (GHz): 1.115, 0.610, 0.485

CC(=O)OCc1ncc(/C=C/C(=N/O)C(=O)Oc2cccnc2)s1, C15H13N3O5S

Harmonic vibrations (cm^-1): 11, 14, 21, 30, 45, 50, 53, 60, 76, 87, 103, 116, 128, 162, 177, 213, 240, 266, 272, 303, 318, 349, 380, 392, 408, 415, 419, 480, 490, 502, 540, 576, 599, 614, 623, 638, 652, 664, 698, 710, 718, 721, 791, 804, 834, 840, 859, 860, 884, 891, 935, 967, 976, 981, 996, 1001, 1024, 1042, 1058, 1071, 1075, 1130, 1170, 1186, 1214, 1225, 1238, 1246, 1260, 1270, 1274, 1316, 1326, 1350, 1354, 1356, 1396, 1410, 1417, 1463, 1479, 1482, 1487, 1490, 1511, 1552, 1630, 1636, 1655, 1673, 1795, 1814, 3068, 3093, 3144, 3159, 3169, 3177, 3182, 3184, 3184, 3207, 3220, 3223, 3838
Zero-point energy: 7.307 eV
Entropy at 298.15 K (vibrations below 60 cm^-1 counted as 60): 680.8 J/(mol K)
Rotational constants (GHz): 0.472, 0.077, 0.072